Calculated conformers of CS(=O)(=O)CO/C=C/S (gas phase, atoms numbered as in the SMILES, hydrogens last, ±0.4 kJ/mol):

conformer: shape, ΔE (kJ/mol)
1: C1-S2-C5-O6 -53°; S2-C5-O6-C7 -92°; C5-O6-C7-C8 13°; C7-C8-S9-H17 -123°, 0.00
2: C1-S2-C5-O6 57°; S2-C5-O6-C7 82°; C5-O6-C7-C8 175°; C7-C8-S9-H17 122°, 0.43
3: C1-S2-C5-O6 -57°; S2-C5-O6-C7 -178°; C5-O6-C7-C8 -1°; C7-C8-S9-H17 -117°, 2.80
4: C1-S2-C5-O6 56°; S2-C5-O6-C7 82°; C5-O6-C7-C8 157°; C7-C8-S9-H17 -2°, 4.51
5: C1-S2-C5-O6 56°; S2-C5-O6-C7 178°; C5-O6-C7-C8 0°; C7-C8-S9-H17 -2°, 9.65